**Enthalpies of homolysis, computed (isolated molecules, 298.15 K, some bonds left out, ±0.5 kcal/mol)**

O=C1NC(c2ccc(F)cc2)C1C1CO1

bond: radicals formed | enthalpy of homolysis (kcal/mol)
C-H: O=C1N[C](c2ccc(F)cc2)C1C1CO1 + [H] | 87.4
C-H: O=C1NC(c2ccc(F)cc2)[C]1C1CO1 + [H] | 96.7
C-C: O=C1[CH]C(c2ccc(F)cc2)N1 + [CH]1CO1 | 98.2
C-H: O=C1NC(c2ccc(F)cc2)C1[C]1CO1 + [H] | 102.2
C-C: O=C1N[CH]C1C1CO1 + Fc1cc[c]cc1 | 104.4
C-H: O=C1NC(c2ccc(F)cc2)C1C1[CH]O1 + [H] | 104.6
N-H: O=C1[N]C(c2ccc(F)cc2)C1C1CO1 + [H] | 109.2
C-H: O=C1NC(c2[c]cc(F)cc2)C1C1CO1 + [H] | 113.2
C-H: O=C1NC(c2c[c]c(F)cc2)C1C1CO1 + [H] | 115.3
C-F: O=C1NC(c2cc[c]cc2)C1C1CO1 + [F] | 126.6

CC(=O)NC=Cc1nnsn1

C-N: C[C]=O + [NH]C=Cc1nnsn1 | 84.4
C-C: [CH3] + O=[C]NC=Cc1nnsn1 | 90.7
C-H: [CH2]C(=O)NC=Cc1nnsn1 + [H] | 97.7
N-H: CC(=O)[N]C=Cc1nnsn1 + [H] | 97.9
C-H: CC(=O)N[C]=Cc1nnsn1 + [H] | 114.6
C-H: CC(=O)NC=[C]c1nnsn1 + [H] | 116.3
C-N: CC([NH])=O + [CH]=Cc1nnsn1 | 117.3
C-C: [CH]=CNC(C)=O + [c]1nnsn1 | 129.7

C=CC(Br)CC

C-Br: C=C[CH]CC + [Br] | 57.7
C-C: C=C[CH]Br + [CH2]C | 75.6
C-H: C=C[C](Br)CC + [H] | 85.2
C-C: [CH2]C(Br)C=C + [CH3] | 87.8
C-H: C=CC(Br)[CH]C + [H] | 95.5
C-C: [CH]=C + CC[CH]Br | 99.9
C-H: [CH2]CC(Br)C=C + [H] | 101.7
C-H: C=[C]C(Br)CC + [H] | 106.9
C-H: [CH]=CC(Br)CC + [H] | 111.6

CC#CCC(OC)OC(C)=O

C-C: [CH2]C#CC + CO[CH]OC(C)=O | 80.0
C-O: CC#CCC([O])OC(C)=O + [CH3] | 84.5
C-H: CC#C[CH]C(OC)OC(C)=O + [H] | 90.9
C-H: [CH2]C#CCC(OC)OC(C)=O + [H] | 91.0
C-O: CC#CC[CH]OC + CC([O])=O | 91.6
C-O: CC#CC[CH]OC(C)=O + C[O] | 91.7
C-C: CC#CCC(OC)O[C]=O + [CH3] | 93.9
C-H: [CH2]OC(CC#CC)OC(C)=O + [H] | 97.6
C-O: CC#CCC([O])OC + C[C]=O | 98.6
C-H: [CH2]C(=O)OC(CC#CC)OC + [H] | 99.8
C-H: CC#CC[C](OC)OC(C)=O + [H] | 100.2
C-C: [CH3] + [C]#CCC(OC)OC(C)=O | 125.8
C-C: [C]#CC + [CH2]C(OC)OC(C)=O | 126.2

O=[N+]([O-])C1CCCC(Cc2ccccc2)N1

C-N: O=[N+][O-] + [CH]1CCCC(Cc2ccccc2)N1 | 56.3
C-C: O=[N+]([O-])C1CCC[CH]N1 + [CH2]c1ccccc1 | 71.1
C-H: O=[N+]([O-])C1CCCC([CH]c2ccccc2)N1 + [H] | 91.3
C-H: O=[N+]([O-])C1CCC[C](Cc2ccccc2)N1 + [H] | 92.1
C-H: O=[N+]([O-])C1C[CH]CC(Cc2ccccc2)N1 + [H] | 96.3
C-H: O=[N+]([O-])C1CC[CH]C(Cc2ccccc2)N1 + [H] | 97.6
N-H: O=[N+]([O-])C1CCCC(Cc2ccccc2)[N]1 + [H] | 97.6
C-C: [CH2]C1CCCC([N+](=O)[O-])N1 + [c]1ccccc1 | 101.3
C-H: O=[N+]([O-])C1[CH]CCC(Cc2ccccc2)N1 + [H] | 101.5
C-H: O=[N+]([O-])C1CCCC(Cc2[c]cccc2)N1 + [H] | 109.3
C-H: O=[N+]([O-])C1CCCC(Cc2c[c]ccc2)N1 + [H] | 109.4
C-H: O=[N+]([O-])C1CCCC(Cc2cc[c]cc2)N1 + [H] | 113.0

CCOC(=O)C(O)Cc1ccccc1

C-C: CCOC(=O)[CH]O + [CH2]c1ccccc1 | 65.1
C-H: CCOC(=O)[C](O)Cc1ccccc1 + [H] | 84.0
C-H: CCOC(=O)C(O)[CH]c1ccccc1 + [H] | 90.5
C-C: CCO[C]=O + O[CH]Cc1ccccc1 | 90.8
C-O: CCOC(=O)[CH]Cc1ccccc1 + [OH] | 91.2
C-C: [CH3] + [CH2]OC(=O)C(O)Cc1ccccc1 | 91.3
C-O: [CH2]C + [O]C(=O)C(O)Cc1ccccc1 | 92.2
C-H: C[CH]OC(=O)C(O)Cc1ccccc1 + [H] | 98.4
C-O: CC[O] + O=[C]C(O)Cc1ccccc1 | 102.7
C-H: [CH2]COC(=O)C(O)Cc1ccccc1 + [H] | 102.9
C-C: [CH2]C(O)C(=O)OCC + [c]1ccccc1 | 105.0
O-H: CCOC(=O)C([O])Cc1ccccc1 + [H] | 110.1
C-H: CCOC(=O)C(O)Cc1c[c]ccc1 + [H] | 112.4
C-H: CCOC(=O)C(O)Cc1[c]cccc1 + [H] | 112.5
C-H: CCOC(=O)C(O)Cc1cc[c]cc1 + [H] | 112.8

O=C1NCC1OC(F)(F)F

C-O: O=C1[CH]CN1 + [O]C(F)(F)F | 95.7
C-H: O=C1NC[C]1OC(F)(F)F + [H] | 98.5
C-H: O=C1N[CH]C1OC(F)(F)F + [H] | 98.7
N-H: O=C1[N]CC1OC(F)(F)F + [H] | 109.0
C-F: O=C1NCC1O[C](F)F + [F] | 128.0